Weakest bonds of unstable molecules (calculated, gas phase, 298.15 K, machine-learned potential, ±0.02 eV):

| molecule | weakest bond | bond dissociation enthalpy (eV) |
| --- | --- | --- |
| OOc1ccc(C2CC2)cc1 | O-O | 0.865 |
| CC(C)C(C)O[N+](=O)[O-] | N-O | 1.843 |
| CC(CCO)O[N+](=O)[O-] | N-O | 1.807 |
| C=CCOC(=O)CO[N+](=O)[O-] | N-O | 1.828 |